Electron affinities of radicals (computed, isolated molecules, 298.15 K, from a machine-learned potential, ±1.8 kJ/mol)

| radical | anion | electron affinity (kJ/mol) |
| --- | --- | --- |
| [O]CC[N+](=O)[O-] | O=[N+]([O-])CC[O-] | 257 |
| [O]c1nnn(CO)n1 | [O-]c1nnn(CO)n1 | 300 |
| [C]#CC=C(C)CC | [C-]#CC=C(C)CC | 279 |
| CC(C[NH])C1CC1 | CC(C[NH-])C1CC1 | 73 |